Conformers, computed (gas phase, atoms numbered as in the SMILES, hydrogens last, ±0.4 kJ/mol)

CS[C@@]1(Cl)[C@H](F)CCC[C@@]1(OC(F)(F)F)[N+](=O)[O-]

| conformer | shape | ΔE (kJ/mol) |
| --- | --- | --- |
| 1 | C1-S2-C3-Cl4 57°; C9-C10-O11-C12 35°; C10-O11-C12-F13 -80°; C9-C10-N16-O17 52°; S2 on C3 equatorial; Cl4 on C3 axial; F6 on C5 equatorial; O11 on C10 equatorial; N16 on C10 axial | 0.00 |
| 2 | C1-S2-C3-Cl4 41°; C9-C10-O11-C12 49°; C10-O11-C12-F13 160°; C9-C10-N16-O17 20°; S2 on C3 axial; Cl4 on C3 equatorial; F6 on C5 axial; O11 on C10 axial; N16 on C10 equatorial | 2.89 |
| 3 | C1-S2-C3-Cl4 -58°; C9-C10-O11-C12 34°; C10-O11-C12-F13 163°; C9-C10-N16-O17 -127°; S2 on C3 equatorial; Cl4 on C3 axial; F6 on C5 equatorial; O11 on C10 equatorial; N16 on C10 axial | 6.80 |
| 4 | C1-S2-C3-Cl4 -58°; C9-C10-O11-C12 50°; C10-O11-C12-F13 -85°; C9-C10-N16-O17 25°; S2 on C3 axial; Cl4 on C3 equatorial; F6 on C5 axial; O11 on C10 axial; N16 on C10 equatorial | 8.79 |
| 5 | C1-S2-C3-Cl4 -153°; C9-C10-O11-C12 37°; C10-O11-C12-F13 162°; C9-C10-N16-O17 -131°; S2 on C3 equatorial; Cl4 on C3 axial; F6 on C5 equatorial; O11 on C10 equatorial; N16 on C10 axial | 9.27 |

CS[C@@]1(Cl)[C@H](F)CCC[C@]1(OC(F)(F)F)[N+](=O)[O-]

| conformer | shape | ΔE (kJ/mol) |
| --- | --- | --- |
| 1 | C1-S2-C3-Cl4 -51°; C9-C10-O11-C12 -51°; C10-O11-C12-F13 88°; C9-C10-N16-O17 -28°; S2 on C3 equatorial; Cl4 on C3 axial; F6 on C5 equatorial; O11 on C10 axial; N16 on C10 equatorial | 0.00 |
| 2 | C1-S2-C3-Cl4 -159°; C9-C10-O11-C12 -51°; C10-O11-C12-F13 -32°; C9-C10-N16-O17 151°; S2 on C3 equatorial; Cl4 on C3 axial; F6 on C5 equatorial; O11 on C10 axial; N16 on C10 equatorial | 4.57 |
| 3 | C1-S2-C3-Cl4 42°; C9-C10-O11-C12 -45°; C10-O11-C12-F13 -41°; C9-C10-N16-O17 -21°; S2 on C3 axial; Cl4 on C3 equatorial; F6 on C5 axial; O11 on C10 equatorial; N16 on C10 axial | 5.55 |
| 4 | C1-S2-C3-Cl4 -67°; C9-C10-O11-C12 -45°; C10-O11-C12-F13 -41°; C9-C10-N16-O17 -21°; S2 on C3 axial; Cl4 on C3 equatorial; F6 on C5 axial; O11 on C10 equatorial; N16 on C10 axial | 11.30 |